**Electron affinities of radicals, computed (gas phase, 298.15 K, from a machine-learned potential, ±1.8 kJ/mol)**

| radical | anion | electron affinity (kJ/mol) |
| --- | --- | --- |
| C#CC(C)[CH]C=O | C#CC(C)[CH-]C=O | 196 |
| [C]#CC(C)CC=O | [C-]#CC(C)CC=O | 310 |